Computed conformers (gas phase, atoms numbered as in the SMILES, hydrogens last, machine-learned potential, ±0.004 eV)

**O=C(C[C@@H](O)CF)OO**

conformer: shape, relative energy (eV)
1: O1-C2-C3-C4 -27°; C2-C3-C4-O5 64°; C3-C4-O5-H13 -56°; C3-C4-C6-F7 -50°; O1-C2-O8-O9 -2°; hydrogen bond O5-H···O1 2.07 Å; hydrogen bond O9-H···O1 1.85 Å, 0.000
2: O1-C2-C3-C4 7°; C2-C3-C4-O5 165°; C3-C4-O5-H13 77°; C3-C4-C6-F7 -64°; O1-C2-O8-O9 1°; hydrogen bond O9-H···O1 1.85 Å, 0.025
3: O1-C2-C3-C4 -61°; C2-C3-C4-O5 -57°; C3-C4-O5-H13 174°; C3-C4-C6-F7 179°; O1-C2-O8-O9 0°; hydrogen bond O9-H···O1 1.84 Å, 0.026
4: O1-C2-C3-C4 -178°; C2-C3-C4-O5 67°; C3-C4-O5-H13 -72°; C3-C4-C6-F7 60°; O1-C2-O8-O9 0°; hydrogen bond O9-H···O1 1.84 Å, 0.057

16
O=C(C[C@@H](O)CF)OO conformer 1, 0.000 eV
O -0.147 0.202 2.108
C -0.130 0.946 1.151
C -0.230 0.550 -0.289
C 0.301 -0.864 -0.511
O -0.472 -1.825 0.169
C 0.284 -1.214 -1.978
F -0.958 -0.947 -2.527
O -0.026 2.274 1.289
O 0.017 2.644 2.678
H -1.283 0.579 -0.572
H 0.299 1.280 -0.900
H 1.348 -0.912 -0.186
H -0.486 -1.572 1.098
H 0.486 -2.276 -2.102
H 1.022 -0.624 -2.521
H -0.024 1.759 3.096

16
O=C(C[C@@H](O)CF)OO conformer 2, 0.025 eV
O 1.414 -0.091 -1.315
C 0.367 -0.683 -1.199
C -0.751 -0.367 -0.250
C -0.522 0.937 0.510
O -1.730 1.363 1.108
C 0.562 0.820 1.556
F 0.141 -0.108 2.511
O 0.062 -1.751 -1.955
O 1.138 -2.056 -2.859
H -1.677 -0.291 -0.818
H -0.865 -1.202 0.442
H -0.231 1.718 -0.191
H -1.877 0.816 1.885
H 0.699 1.771 2.065
H 1.500 0.470 1.132
H 1.770 -1.345 -2.623

16
O=C(C[C@@H](O)CF)OO conformer 3, 0.026 eV
O -0.436 -1.793 0.473
C -0.945 -0.721 0.697
C -0.982 0.464 -0.224
C 0.416 0.960 -0.568
O 1.056 1.252 0.656
C 1.228 -0.028 -1.373
F 2.458 0.574 -1.633
O -1.587 -0.456 1.843
O -1.565 -1.602 2.709
H -1.505 0.161 -1.131
H -1.539 1.269 0.248
H 0.310 1.870 -1.168
H 1.972 1.470 0.462
H 0.754 -0.250 -2.329
H 1.412 -0.944 -0.819
H -1.049 -2.226 2.157

16
O=C(C[C@@H](O)CF)OO conformer 4, 0.057 eV
O 1.788 -0.583 2.045
C 0.991 -0.617 1.143
C 0.503 0.552 0.338
C -0.538 0.234 -0.726
O -1.764 -0.194 -0.169
C -0.886 1.484 -1.506
F 0.259 1.980 -2.109
O 0.424 -1.778 0.743
O 0.904 -2.876 1.534
H 0.096 1.271 1.050
H 1.382 1.007 -0.119
H -0.141 -0.511 -1.420
H -1.639 -1.077 0.186
H -1.615 1.255 -2.280
H -1.284 2.249 -0.840
H 1.520 -2.397 2.130

**O=C(O)C[C@@H](O)C[N+](=O)[O-]**

1: O1-C2-O3-H11 0°; O1-C2-C4-C5 16°; C2-C4-C5-O6 -60°; C4-C5-O6-H15 54°; C4-C5-C7-N8 56°; hydrogen bond O6-H···O1 2.05 Å, 0.000
2: O1-C2-O3-H11 -1°; O1-C2-C4-C5 -10°; C2-C4-C5-O6 61°; C4-C5-O6-H15 -62°; C4-C5-C7-N8 60°; hydrogen bond O6-H···O1 2.07 Å, 0.005
3: O1-C2-O3-H11 0°; O1-C2-C4-C5 36°; C2-C4-C5-O6 70°; C4-C5-O6-H15 -167°; C4-C5-C7-N8 178°; hydrogen bond O6-H···O10 2.20 Å, 0.059
4: O1-C2-O3-H11 -1°; O1-C2-C4-C5 22°; C2-C4-C5-O6 -52°; C4-C5-O6-H15 49°; C4-C5-C7-N8 -55°; hydrogen bond O6-H···O1 1.94 Å, 0.071
5: O1-C2-O3-H11 0°; O1-C2-C4-C5 -3°; C2-C4-C5-O6 173°; C4-C5-O6-H15 175°; C4-C5-C7-N8 -66°, 0.100

17
O=C(O)C[C@@H](O)C[N+](=O)[O-] conformer 1, 0.000 eV
O 0.922 0.136 1.944
C 1.432 -0.181 0.895
O 2.731 0.000 0.639
C 0.712 -0.845 -0.245
C -0.805 -0.745 -0.127
O -1.289 -1.352 1.046
C -1.322 0.697 -0.177
N -0.854 1.344 -1.431
O 0.135 2.062 -1.361
O -1.453 1.068 -2.460
H 3.118 0.406 1.426
H 1.077 -0.429 -1.184
H 0.993 -1.900 -0.234
H -1.247 -1.288 -0.961
H -0.809 -0.950 1.781
H -2.406 0.692 -0.201
H -0.936 1.284 0.649

17
O=C(O)C[C@@H](O)C[N+](=O)[O-] conformer 2, 0.005 eV
O 1.910 -1.058 1.516
C 1.909 -0.656 0.378
O 2.960 -0.795 -0.440
C 0.766 0.059 -0.286
C -0.490 0.000 0.571
O -0.302 0.628 1.819
C -1.645 0.762 -0.060
N -1.970 0.169 -1.385
O -2.534 -0.915 -1.382
O -1.617 0.779 -2.384
H 3.650 -1.245 0.066
H 0.610 -0.379 -1.272
H 1.066 1.098 -0.443
H -0.790 -1.043 0.702
H 0.391 0.129 2.267
H -1.385 1.802 -0.227
H -2.530 0.667 0.560

17
O=C(O)C[C@@H](O)C[N+](=O)[O-] conformer 3, 0.059 eV
O 0.319 -2.426 -1.302
C 0.522 -1.338 -1.768
O 1.219 -1.139 -2.900
C -0.001 -0.044 -1.199
C -0.003 -0.092 0.316
O 1.351 -0.076 0.716
C -0.750 1.106 0.861
N -0.838 1.094 2.359
O -1.433 2.023 2.871
O -0.318 0.169 2.968
H 1.492 -2.013 -3.210
H -1.015 0.086 -1.582
H 0.606 0.788 -1.551
H -0.490 -1.012 0.643
H 1.372 -0.315 1.647
H -1.781 1.148 0.519
H -0.249 2.039 0.612

17
O=C(O)C[C@@H](O)C[N+](=O)[O-] conformer 4, 0.071 eV
O -1.555 -1.081 -0.654
C -1.598 0.030 -0.180
O -2.524 0.929 -0.528
C -0.682 0.550 0.895
C 0.639 -0.212 1.010
O 0.457 -1.598 1.129
C 1.668 0.141 -0.068
N 1.137 -0.038 -1.447
O 0.421 0.861 -1.878
O 1.421 -1.059 -2.045
H -3.075 0.513 -1.204
H -0.517 1.613 0.734
H -1.223 0.438 1.837
H 1.113 0.109 1.939
H -0.157 -1.866 0.432
H 2.523 -0.518 0.025
H 1.954 1.187 0.004

**O=CC[C@@H](O)CC1CC1**

1: O1-C2-C3-C4 -4°; C2-C3-C4-O5 60°; C3-C4-O5-H14 -65°; C3-C4-C6-C7 175°; C4-C6-C7-C8 -155°; hydrogen bond O5-H···O1 2.13 Å, 0.000
2: O1-C2-C3-C4 -4°; C2-C3-C4-O5 60°; C3-C4-O5-H14 -64°; C3-C4-C6-C7 64°; C4-C6-C7-C8 -91°; hydrogen bond O5-H···O1 2.13 Å, 0.011
3: O1-C2-C3-C4 -6°; C2-C3-C4-O5 61°; C3-C4-O5-H14 -64°; C3-C4-C6-C7 -60°; C4-C6-C7-C8 93°; hydrogen bond O5-H···O1 2.13 Å, 0.016
4: O1-C2-C3-C4 -4°; C2-C3-C4-O5 60°; C3-C4-O5-H14 -64°; C3-C4-C6-C7 172°; C4-C6-C7-C8 156°; hydrogen bond O5-H···O1 2.13 Å, 0.038
5: O1-C2-C3-C4 11°; C2-C3-C4-O5 -60°; C3-C4-O5-H14 62°; C3-C4-C6-C7 61°; C4-C6-C7-C8 77°; hydrogen bond O5-H···O1 2.14 Å, 0.067

**O=CC[C@@H](O)C[N+](=O)[O-]**

1: O1-C2-C3-C4 3°; C2-C3-C4-O5 169°; C3-C4-O5-H14 -173°; C3-C4-C6-N7 176°; C4-C6-N7-O8 -173°; hydrogen bond O5-H···O9 2.13 Å, 0.000
2: O1-C2-C3-C4 -6°; C2-C3-C4-O5 61°; C3-C4-O5-H14 -64°; C3-C4-C6-N7 59°; C4-C6-N7-O8 -108°; hydrogen bond O5-H···O1 2.10 Å, 0.001
3: O1-C2-C3-C4 -2°; C2-C3-C4-O5 168°; C3-C4-O5-H14 78°; C3-C4-C6-N7 -53°; C4-C6-N7-O8 117°; hydrogen bond O5-H···O9 2.08 Å, 0.007
4: O1-C2-C3-C4 -3°; C2-C3-C4-O5 62°; C3-C4-O5-H14 -71°; C3-C4-C6-N7 175°; C4-C6-N7-O8 128°; hydrogen bond O5-H···O1 2.18 Å, 0.024
5: O1-C2-C3-C4 21°; C2-C3-C4-O5 -52°; C3-C4-O5-H14 49°; C3-C4-C6-N7 -53°; C4-C6-N7-O8 82°; hydrogen bond O5-H···O1 1.95 Å, 0.088

16
O=CC[C@@H](O)C[N+](=O)[O-] conformer 1, 0.000 eV
O 0.495 -2.304 0.874
C -0.382 -2.278 0.043
C -0.724 -1.076 -0.788
C 0.177 0.124 -0.571
O -0.135 1.041 -1.599
C -0.064 0.723 0.800
N 0.873 1.852 1.104
O 0.829 2.307 2.231
O 1.612 2.256 0.213
H -0.992 -3.176 -0.152
H -1.773 -0.817 -0.610
H -0.671 -1.365 -1.840
H 1.220 -0.194 -0.636
H 0.510 1.752 -1.535
H 0.087 0.000 1.596
H -1.061 1.155 0.870

16
O=CC[C@@H](O)C[N+](=O)[O-] conformer 2, 0.001 eV
O -2.539 -1.270 -0.266
C -1.487 -1.584 -0.776
C -0.180 -0.906 -0.478
C -0.354 0.313 0.415
O -0.909 -0.034 1.665
C 0.975 0.963 0.765
N 1.673 1.374 -0.483
O 2.658 0.734 -0.822
O 1.185 2.302 -1.109
H -1.449 -2.415 -1.498
H 0.476 -1.640 -0.000
H 0.291 -0.646 -1.431
H -0.979 1.048 -0.097
H -1.794 -0.368 1.480
H 1.626 0.268 1.284
H 0.806 1.861 1.350

16
O=CC[C@@H](O)C[N+](=O)[O-] conformer 3, 0.007 eV
O -1.810 -1.741 0.017
C -0.855 -1.765 0.757
C -0.028 -0.557 1.099
C -0.457 0.719 0.384
O 0.160 1.852 0.950
C -0.243 0.644 -1.126
N 1.169 0.261 -1.412
O 1.382 -0.790 -1.987
O 2.043 1.022 -0.999
H -0.547 -2.706 1.241
H -0.107 -0.395 2.177
H 1.025 -0.790 0.915
H -1.530 0.850 0.521
H 1.064 1.887 0.617
H -0.395 1.623 -1.571
H -0.871 -0.113 -1.581

16
O=CC[C@@H](O)C[N+](=O)[O-] conformer 4, 0.024 eV
O 1.035 -2.062 -1.666
C 0.834 -2.276 -0.493
C 0.291 -1.249 0.462
C 0.092 0.104 -0.204
O -0.848 0.026 -1.254
C -0.462 1.098 0.788
N -0.535 2.458 0.169
O -1.602 3.044 0.221
O 0.493 2.893 -0.324
H 1.045 -3.269 -0.064
H -0.658 -1.629 0.853
H 0.978 -1.185 1.310
H 1.051 0.474 -0.573
H -0.428 -0.470 -1.963
H 0.189 1.200 1.653
H -1.474 0.843 1.087